# Calculated enthalpies of homolysis (isolated molecules, 298.15 K, machine-learned potential, ±0.6 kcal/mol)

## C=CCC(=O)c1cccc(SC)c1

bond: radicals formed, enthalpy of homolysis (kcal/mol)
C-S: C=CCC(=O)c1cccc([S])c1 + [CH3], 68.2
C-C: [CH2]C=C + CSc1cccc([C]=O)c1, 69.2
C-H: C=C[CH]C(=O)c1cccc(SC)c1 + [H], 80.6
C-S: C=CCC(=O)c1c[c]ccc1 + C[S], 86.9
C-C: [CH]=C + [CH2]C(=O)c1cccc(SC)c1, 94.4
C-H: [CH2]Sc1cccc(C(=O)CC=C)c1 + [H], 94.5
C-C: C=CC[C]=O + CSc1c[c]ccc1, 98.1
C-H: C=[C]CC(=O)c1cccc(SC)c1 + [H], 107.9
C-H: [CH]=CCC(=O)c1cccc(SC)c1 + [H], 111.5
C-H: C=CCC(=O)c1[c]c(SC)ccc1 + [H], 111.7
C-H: C=CCC(=O)c1[c]ccc(SC)c1 + [H], 112.4
C-H: C=CCC(=O)c1c[c]cc(SC)c1 + [H], 112.8
C-H: C=CCC(=O)c1cc[c]c(SC)c1 + [H], 112.9

## C=CCC(=O)c1cccc([N+](=O)[O-])c1

C-C: [CH2]C=C + O=[C]c1cccc([N+](=O)[O-])c1, 70.3
C-N: C=CCC(=O)c1c[c]ccc1 + O=[N+][O-], 72.8
C-H: C=C[CH]C(=O)c1cccc([N+](=O)[O-])c1 + [H], 80.3
C-C: [CH]=C + [CH2]C(=O)c1cccc([N+](=O)[O-])c1, 94.2
C-C: C=CC[C]=O + O=[N+]([O-])c1c[c]ccc1, 97.7
C-H: C=[C]CC(=O)c1cccc([N+](=O)[O-])c1 + [H], 108.2
C-H: [CH]=CCC(=O)c1cccc([N+](=O)[O-])c1 + [H], 111.2
C-H: C=CCC(=O)c1[c]ccc([N+](=O)[O-])c1 + [H], 113.1
C-H: C=CCC(=O)c1c[c]cc([N+](=O)[O-])c1 + [H], 113.5
C-H: C=CCC(=O)c1[c]c([N+](=O)[O-])ccc1 + [H], 113.8
C-H: C=CCC(=O)c1cc[c]c([N+](=O)[O-])c1 + [H], 115.7

## C=CCC(=O)c1ccccc1

C-C: [CH2]C=C + O=[C]c1ccccc1, 68.9
C-H: C=C[CH]C(=O)c1ccccc1 + [H], 80.7
C-C: [CH]=C + [CH2]C(=O)c1ccccc1, 94.4
C-C: C=CC[C]=O + [c]1ccccc1, 97.6
C-H: C=[C]CC(=O)c1ccccc1 + [H], 107.9
C-H: [CH]=CCC(=O)c1ccccc1 + [H], 111.1
C-H: C=CCC(=O)c1[c]cccc1 + [H], 111.6
C-H: C=CCC(=O)c1c[c]ccc1 + [H], 112.7
C-H: C=CCC(=O)c1cc[c]cc1 + [H], 112.8